## Calculated conformers of C=CCSC[Si](C)(C)c1nnc[nH]1 (isolated molecules, atoms numbered as in the SMILES, hydrogens last, from a machine-learned potential, ±0.4 kJ/mol)

conformer	shape	relative energy (kJ/mol)
1	C1-C2-C3-S4 111°; C2-C3-S4-C5 -66°; C3-S4-C5-Si6 165°; S4-C5-Si6-C7 54°; C5-Si6-C9-N10 -148°	0.0
2	C1-C2-C3-S4 110°; C2-C3-S4-C5 -68°; C3-S4-C5-Si6 163°; S4-C5-Si6-C7 53°; C5-Si6-C9-N10 -146°	0.1
3	C1-C2-C3-S4 112°; C2-C3-S4-C5 -66°; C3-S4-C5-Si6 -173°; S4-C5-Si6-C7 -56°; C5-Si6-C9-N10 150°	0.8
4	C1-C2-C3-S4 115°; C2-C3-S4-C5 74°; C3-S4-C5-Si6 -166°; S4-C5-Si6-C7 -54°; C5-Si6-C9-N10 150°	6.6